Geometry of C#C[C@@]1(O)CCN[C@@H]2N[C@](CN)(OC(F)(F)F)[C@]21F, C10H13F4N3O2 (computed, isolated molecules, Å, at the energy minimum):

32
C10H13F4N3O2
C -0.1213 -2.6791 -1.7248
C -0.6560 -1.8816 -0.9962
C -1.3548 -0.9337 -0.1146
O -2.5270 -0.4429 -0.7265
C -1.8211 -1.6382 1.1859
C -0.7019 -2.0192 2.1802
N 0.2464 -0.9402 2.5311
C 0.7024 -0.4526 1.2673
N 1.5408 0.7676 1.0701
C 0.7418 1.0461 -0.1635
C 1.5050 0.5766 -1.3967
N 2.7785 1.2394 -1.5819
O 0.4509 2.4403 -0.1857
C -0.2697 2.9367 -1.2010
F 0.4759 3.1950 -2.2832
F -1.2435 2.1090 -1.6000
F -0.8155 4.0713 -0.8120
C -0.4001 0.1411 0.3988
F -1.1590 0.9747 1.2094
H 0.3510 -3.3761 -2.3728
H -2.2879 -0.0156 -1.5531
H -2.5248 -0.9544 1.6574
H -2.3668 -2.5363 0.8987
H -1.1622 -2.3821 3.0966
H -0.1113 -2.8387 1.7673
H -0.2608 -0.2010 3.0076
H 1.1922 -1.2788 0.7517
H 1.2814 1.4678 1.7603
H 0.8909 0.7011 -2.2878
H 1.6754 -0.4924 -1.2858
H 3.3094 1.1746 -0.7218
H 2.6416 2.2217 -1.7753

Rotational constants (GHz): 0.609, 0.312, 0.303